## Bonds broken and formed, calculated (gas phase, 298.15 K, bond dissociation enthalpies in kJ/mol, ±2 kJ/mol)

COCC=CCC(C)=O + chloromethane, CCl -> acetone, CC(C)=O + COCC=CCCl: ΔH -6.0 kJ/mol
  broken: C-C in COCC=CCC(C)=O 288.1, C-Cl in chloromethane, CCl 349.7
  formed: C-C in acetone, CC(C)=O 352.2, C-Cl in COCC=CCCl 291.6